# Computed isomers (isolated molecules, 298.15 K, ±1.2 kJ/mol)

## C7H7F

| isomer | relative enthalpy (kJ/mol) |
| --- | --- |
| C#C/C=C(/F)C1CC1 | 314 |
| Cc1ccccc1F | 0 |
| CC#CC#CCCF | 315 |
| C#C/C=C\C=C\CF | 280 |

## C8H14O3S

| isomer | relative enthalpy (kJ/mol) |
| --- | --- |
| CC(C)/C(O)=C/C(=O)C[S@@](C)=O | 0 |
| CC(C)/C(O)=C\C(=O)C[S@@](C)=O | 42 |